**Vibrations of C#CCCNC(=O)[C@@H](N)C(=O)O, C7H10N2O3, calculated (isolated molecules, harmonic)**

Harmonic vibrations (cm^-1): 26, 38, 73, 92, 102, 159, 218, 270, 325, 330, 345, 356, 389, 418, 511, 560, 596, 640, 648, 660, 672, 720, 814, 846, 885, 896, 912, 926, 994, 1025, 1088, 1105, 1140, 1195, 1248, 1263, 1278, 1288, 1292, 1374, 1382, 1400, 1455, 1480, 1501, 1601, 1650, 1758, 1820, 2181, 3045, 3069, 3069, 3090, 3143, 3412, 3463, 3468, 3530, 3601
Zero-point energy: 4.763 eV
Entropy at 298.15 K (vibrations below 60 cm^-1 counted as 60): 459.9 J/(mol K)
Rotational constants (GHz): 1.285, 0.702, 0.625